# Computed bonds broken and formed (isolated molecules, 298.15 K, bond dissociation enthalpies in kcal/mol, machine-learned potential, ±0.5 kcal/mol)

CC(C)(C)CCCBr + ClCl -> Cl + CC(C)(C)CC(Cl)CBr: ΔH -29.6 kcal/mol
  broken: H-C in CC(C)(C)CCCBr 95.3, Cl-Cl in ClCl 57.8
  formed: H-Cl in Cl 103.0, C-Cl in CC(C)(C)CC(Cl)CBr 79.7

Nc1ccncc1 + ClCl -> Cl + Nc1ccnc(Cl)c1: ΔH -31.2 kcal/mol
  broken: H-C in Nc1ccncc1 107.2, Cl-Cl in ClCl 57.8
  formed: H-Cl in Cl 103.0, C-Cl in Nc1ccnc(Cl)c1 93.2

COCCOC=CC(C)(C)C + CCl -> C + COCCOC=CC(C)(C)CCl: ΔH -4.7 kcal/mol
  broken: H-C in COCCOC=CC(C)(C)C 102.5, C-Cl in CCl 83.6
  formed: H-C in C 104.7, C-Cl in COCCOC=CC(C)(C)CCl 86.1

CN(C)CSCC(=O)O + ClCl -> CN(C)CSC(Cl)C(=O)O + Cl: ΔH -25.9 kcal/mol
  broken: C-H in CN(C)CSCC(=O)O 89.0, Cl-Cl in ClCl 57.8
  formed: C-Cl in CN(C)CSC(Cl)C(=O)O 69.7, H-Cl in Cl 103.0